# Computed enthalpies of isomers (isolated molecules, 298.15 K)

## C14H18O (±1 kJ/mol)

isomer: ΔH relative to the lowest isomer listed (kJ/mol)
- CC(C)[C@@H](C=O)/C=C/Cc1ccccc1: 0
- CC(C)[C@@H](C=O)/C=C\Cc1ccccc1: 3

## C10H14O2 (±2 kJ/mol)

- CC/C=C/C=C/C=C/CC(=O)O: 0
- COC(Cc1ccccc1)OC: 7
- C=CCCC(=O)/C=C(\O)C(=C)C: 33
- C#C[C@@H]1CCCC[C@@H](C(=O)O)C1: 39
- OCCc1ccc(C2CCC2)o1: 65
- C=CCCC(=O)C(=O)CC(=C)C: 68
- C#CC/C(O)=C/C(=O)CC(C)C: 89
- C=C(/C=C/C1CCC1)C(=O)OC: 94
- C=CCOC(=O)/C=C/C1CCC1: 99
- CC(=O)OC=C(C1CC1)C1CC1: 128
- C#CC[C@@H]1CC[C@@H](COC)C1=O: 145
- C=CC[C@@H](C=C)OC/C=C/C=O: 175